Reaction energies (calculated, gas phase, 298.15 K, from a machine-learned potential, ±0.7 kcal/mol):

| reaction | type | reaction enthalpy (kcal/mol) |
| --- | --- | --- |
| CC(C)C1C=C(C(C)(C)C)C1 + hydrogen bromide (Br) = CC(C)C1CC(Br)(C(C)(C)C)C1 | addition of hydrogen bromide to the C=C bond | -19.4 |
| CC(C)C1C=C(C(C)(C)C)C1 + water (O) = CC(C)C1CC(O)(C(C)(C)C)C1 | addition of water to the C=C bond | -13.9 |